## Computed proton affinities of CN(C)C1CC(O)C(=O)O1 (gas phase, 298.15 K, machine-learned potential, ±0.5 kcal/mol)

ion formed	atom	proton affinity (kcal/mol)
C[NH+](C)C1CC(O)C(=O)O1	N	221.9